## Deprotonation enthalpies, calculated (gas phase, 298.15 K, from a machine-learned potential, ±0.4 kcal/mol)

### CC([SiH3])C(=O)O

| ion formed | atom | deprotonation enthalpy (kcal/mol) |
| --- | --- | --- |
| CC([SiH3])C(=O)[O-] | O | 339.1 |
| C[C-]([SiH3])C(=O)O | C | 355.8 |

### C#Cc1cc(N)[nH]n1

| ion formed | atom | deprotonation enthalpy (kcal/mol) |
| --- | --- | --- |
| C#Cc1cc(N)[n-]n1 | N | 344.6 |
| C#Cc1cc([NH-])[nH]n1 | N | 354.8 |
| [C-]#Cc1cc(N)[nH]n1 | C | 375.3 |

### CSCCCCN

| ion formed | atom | deprotonation enthalpy (kcal/mol) |
| --- | --- | --- |
| CSCCCC[NH-] | N | 392.7 |

### CSC(O)CC(F)(F)F

| ion formed | atom | deprotonation enthalpy (kcal/mol) |
| --- | --- | --- |
| CSC([O-])CC(F)(F)F | O | 347.9 |